## Isomers (calculated, isolated molecules, 298.15 K, ±0.2 kcal/mol)

### C5H5F4N

| isomer | relative enthalpy (kcal/mol) |
| --- | --- |
| FC(F)/C=C\C=N/C(F)F | 6.7 |
| FC(F)/C=C/C=N\C(F)F | 3.8 |
| FC(F)/C=C\C=N\C(F)F | 2.7 |
| FC(F)/C=C/C=N/C(F)F | 0.0 |

### C9H13O2P

| isomer | relative enthalpy (kcal/mol) |
| --- | --- |
| CP(C)/C=C/C=C\C=C/C(=O)O | 3.4 |
| CP(C)/C=C/C=C/C=C\C(=O)O | 2.6 |
| CP(C)/C=C/C=C\C=C\C(=O)O | 2.0 |
| CP(C)/C=C/C=C/C=C/C(=O)O | 0.0 |

### C12H15P

| isomer | relative enthalpy (kcal/mol) |
| --- | --- |
| CP(C)/C=C\C=C/c1ccccc1 | 3.4 |
| CP(C)/C=C/C=C\c1ccccc1 | 2.5 |
| CP(C)/C=C\C=C\c1ccccc1 | 0.6 |
| CP(C)/C=C/C=C/c1ccccc1 | 0.0 |